# Enthalpies of isomers of C17H25N3O2S, computed (gas phase, 298.15 K, from a machine-learned potential, ±0.014 eV)

| isomer | enthalpy above the lowest of these (eV) |
| --- | --- |
| O=S(=O)(c1ccncn1)[C@@H]1CCC[C@@H]2CCC[C@@H]3CNCC[C@@]231 | 0.000 |
| O=S(=O)(c1ccncn1)[C@@H]1CCC[C@@H]2CCC[C@@H]3CNCC[C@]231 | 0.083 |
| O=S(=O)(c1ccncn1)[C@@H]1CCC[C@@H]2CCC[C@H]3CNCC[C@@]231 | 0.117 |
| O=S(=O)(c1ccncn1)[C@@H]1CCC[C@@H]2CCC[C@H]3CNCC[C@]231 | 0.585 |